Isomers, computed (gas phase, 298.15 K)

C9H13NO (±0.9 kJ/mol):

isomer: relative enthalpy (kJ/mol)
N#CC[C@H](O)/C=C/C1CCC1: 0
N#CC[C@H](O)/C=C\C1CCC1: 4

C6H10O4 (±1.9 kJ/mol):

CC(=O)OC(C)OC(C)=O: 0
COC(=O)OCCC(C)=O: 68
CC(=O)CC(=O)[C@H](O)CO: 110
CO/C=C(\O)CCC(=O)O: 125
COCC(=O)CC(=O)CO: 178

C7H13NO (±0.8 kJ/mol):

C=CCC/N=C/COC: 0
C=CCC/N=C\COC: 14